## Geometry (computed, isolated molecules, Å, at the energy minimum)

23
C10H11NS
C 1.48 0.22 -1.86
C 0.11 0.61 -1.38
C -0.94 -0.01 2.75
C 1.16 0.06 -3.31
H 0.27 -1.77 2.62
H 0.07 -1.61 -2.12
H -1.46 2.14 0.17
C -0.11 -0.91 2.09
N -1.34 -0.24 4.07
H 0.80 0.92 -3.86
C -1.43 1.09 2.04
H 2.34 -0.08 -1.30
C 0.24 -0.72 0.76
C -0.24 0.38 0.04
C 0.29 -0.57 -2.28
H -0.34 1.51 -1.81
S 2.30 -0.97 -4.22
C -1.08 1.28 0.71
H -1.61 0.59 4.57
H 0.89 -1.43 0.27
H 1.39 -1.50 -5.05
H -2.08 1.80 2.53
H -0.69 -0.79 4.60
SMILES: Nc1ccc([C@H]2[C@@H]3[C@@H](S)[C@H]23)cc1

31
C14H15FSi
H -3.33 2.24 -1.01
H 1.26 -1.72 -3.16
H 2.31 -2.30 -1.02
C 1.22 -2.25 -1.07
C -0.67 -1.68 0.52
H -0.42 2.87 2.05
H 1.28 1.08 -3.39
H -0.62 -0.40 3.65
H 0.86 -3.26 -1.24
C -2.31 2.13 -0.67
H 2.57 0.61 -1.41
H 1.31 1.76 0.65
H 2.65 -1.39 1.08
H -2.21 -1.13 1.90
H 1.82 -0.54 3.24
C -1.94 2.60 0.58
H -1.62 1.15 -2.43
C -0.65 2.49 1.07
H -0.28 -1.41 -2.39
C 0.30 1.87 0.27
C 1.59 -1.34 1.26
C 1.12 -0.85 2.48
C -1.14 -1.19 1.73
C -0.02 1.37 -1.00
Si 1.24 0.47 -2.04
C 0.80 -1.35 -2.24
C -1.34 1.52 -1.45
F -2.88 3.19 1.34
C 0.71 -1.75 0.26
H -1.37 -2.00 -0.24
C -0.25 -0.78 2.71
SMILES: Fc1ccc([SiH2]CCc2ccccc2)cc1

21
C6H11NO3
C 1.81 -2.39 0.26
N -1.54 0.11 0.91
H 1.90 -2.36 1.35
H -1.35 -0.24 -1.79
C -1.11 0.76 -1.45
H -2.00 1.38 -1.48
H 1.24 0.10 1.03
C 0.76 -0.07 0.06
H -1.25 2.71 0.45
H 2.73 -1.96 -0.14
H 1.46 0.31 -0.70
C -0.32 2.15 0.49
O -1.10 -0.40 1.93
O -2.72 0.23 0.64
H 1.69 -3.41 -0.07
C 0.62 -1.56 -0.14
H -0.36 1.19 -2.11
O -0.39 -2.06 -0.59
C -0.53 0.73 -0.04
H 0.42 2.66 -0.13
H 0.05 2.12 1.52
SMILES: CC(=O)CC(C)(C)[N+](=O)[O-]

6
C2H2O2
C -0.12 0.42 0.62
H -0.77 1.30 0.47
O 0.37 0.13 1.68
O -0.36 -0.13 -1.68
C 0.12 -0.42 -0.62
H 0.77 -1.30 -0.47
SMILES: O=CC=O

22
C10H9NOS
C 0.14 -1.02 1.03
H 1.16 -1.37 1.10
C -2.48 -0.10 0.84
C 0.40 -0.98 -1.46
H 3.28 1.54 -0.51
C -0.41 -0.75 -0.22
H -2.14 -0.05 -1.28
H 3.74 0.99 -2.11
C -0.61 -0.82 2.18
H -3.50 0.27 0.77
C 3.02 1.60 -1.56
S 0.35 1.88 -2.27
N -3.33 -0.02 4.23
C 1.64 1.04 -1.75
H -0.15 -0.70 -2.35
H 0.71 -2.02 -1.53
C -1.92 -0.37 2.08
C -2.70 -0.17 3.27
C -1.72 -0.28 -0.31
O 1.64 -0.26 -1.42
H 3.05 2.63 -1.90
H -0.18 -1.03 3.15
SMILES: CC(=S)OCc1ccc(C#N)cc1

21
C9H6BrN3O2
C 1.73 0.82 1.07
C 1.31 0.28 -0.14
O -0.03 0.21 -0.51
C -2.57 0.09 -1.43
N 3.56 -0.03 -0.87
H 1.01 1.15 1.81
C -0.88 -0.39 0.35
C 3.09 0.92 1.29
C -3.28 -0.93 0.41
C -4.29 -0.74 -0.46
H -5.33 -1.02 -0.35
O -0.61 -0.84 1.42
N -2.16 -0.39 -0.21
H -1.89 0.56 -2.12
H -3.21 -1.37 1.39
H 1.92 -0.54 -2.02
Br 5.81 0.61 0.57
C 3.95 0.48 0.29
C 2.24 -0.13 -1.08
H 3.48 1.33 2.21
N -3.85 -0.10 -1.61
SMILES: O=C(Oc1ccc(Br)nc1)n1ccnc1